Computed geometry and vibrations of N#CN[C@@H]1C[C@H](CO)[C@H](N(Cn2ncnn2)C(F)F)C1, C10H15F2N7O (isolated molecules, Å, at the energy minimum)

35
N#CN[C@@H]1C[C@H](CO)[C@H](N(Cn2ncnn2)C(F)F)C1
H 1.718 -1.407 2.051
N -1.133 -3.730 2.674
C 0.915 -1.210 1.344
C -0.034 2.177 -1.564
N -0.176 -2.842 2.774
N 0.750 -0.139 -4.069
C -1.217 1.189 -1.668
H -2.149 1.708 -1.450
H 1.286 -1.305 0.329
F 0.194 1.727 3.114
H -2.192 0.109 -3.193
F -1.373 0.242 3.021
C -0.962 0.110 -0.615
H -0.328 -0.668 -1.038
H -0.944 1.535 0.958
H -0.403 3.199 -1.520
H 0.963 2.686 0.308
H 1.890 0.047 -2.204
C -0.216 0.881 0.472
H 2.633 0.990 0.345
O 2.061 -0.074 -1.264
H 0.596 2.112 -2.452
C -0.268 0.189 -3.613
N -0.885 -2.779 0.674
H -2.328 -4.292 0.990
C 0.758 1.802 -0.298
N -1.375 0.681 -3.045
H -1.877 -0.354 -0.251
C -1.549 -3.674 1.393
N 0.395 0.105 1.549
H 0.487 -0.202 3.584
C -0.022 0.412 2.846
H 2.717 1.893 -1.165
C 2.116 1.178 -0.596
N -0.047 -2.295 1.578

Vibrational wavenumbers, cm⁻¹: 22, 26, 46, 52, 72, 86, 96, 116, 129, 151, 179, 191, 219, 228, 254, 312, 340, 397, 402, 415, 441, 467, 479, 488, 552, 566, 586, 615, 679, 688, 709, 720, 727, 777, 783, 842, 893, 896, 938, 946, 988, 995, 1014, 1022, 1026, 1043, 1047, 1061, 1095, 1117, 1124, 1142, 1156, 1168, 1180, 1191, 1213, 1232, 1251, 1268, 1297, 1306, 1314, 1325, 1328, 1338, 1349, 1360, 1364, 1381, 1391, 1408, 1409, 1418, 1436, 1463, 1467, 1476, 1484, 1494, 1502, 1506, 1510, 2276, 3029, 3052, 3062, 3066, 3078, 3081, 3094, 3098, 3117, 3136, 3138, 3178, 3294, 3586, 3774
Zero-point energy: 174.8 kcal/mol
Entropy at 298.15 K (vibrations below 60 cm^-1 counted as 60): 583.0 J/(mol K)
Rotational constants (GHz): 0.491, 0.261, 0.213